Conformers (computed, gas phase, atoms numbered as in the SMILES, hydrogens last, from a machine-learned potential, ±0.1 kcal/mol)

CC(=O)Nc1ccc2sc(NC(=O)c3ncsn3)nc2c1

conformer  shape                                                                                             energy above the lowest (kcal/mol)
1          C1-C2-N4-C5 -176°; C2-N4-C5-C6 -6°; S9-C10-N11-C12 0°; C10-N11-C12-O13 0°; N11-C12-C14-N15 0°     0.00
2          C1-C2-N4-C5 177°; C2-N4-C5-C6 -178°; S9-C10-N11-C12 0°; C10-N11-C12-O13 0°; N11-C12-C14-N15 0°    0.00
3          C1-C2-N4-C5 178°; C2-N4-C5-C6 4°; S9-C10-N11-C12 0°; C10-N11-C12-O13 0°; N11-C12-C14-N15 -180°    0.30
4          C1-C2-N4-C5 177°; C2-N4-C5-C6 3°; S9-C10-N11-C12 0°; C10-N11-C12-O13 0°; N11-C12-C14-N15 180°     0.36
5          C1-C2-N4-C5 -177°; C2-N4-C5-C6 178°; S9-C10-N11-C12 0°; C10-N11-C12-O13 0°; N11-C12-C14-N15 180°  0.37

CC(=O)c1ccc(C2CC2)[nH]1

conformer  shape                              energy above the lowest (kcal/mol)
1          C1-C2-C4-C5 -1°; C6-C7-C8-C9 -97°  0.00
2          C1-C2-C4-C5 0°; C6-C7-C8-C9 -35°   0.23
3          C1-C2-C4-C5 180°; C6-C7-C8-C9 30°  4.38

FC(F)(F)O[C@@H]1CSC[C@@H]2[C@@H]1NC[C@H]2/N=C(\Br)c1cnno1

conformer  shape                                                                                                                                          energy above the lowest (kcal/mol)
1          F1-C2-O5-C6 -63°; C2-O5-C6-C7 -104°; C13-C14-N15-C16 -142°; N15-C16-C18-C19 0°; O5 on C6 axial; C14 on C10 equatorial; N12 on C11 equatorial   0.00
2          F1-C2-O5-C6 28°; C2-O5-C6-C7 -161°; C13-C14-N15-C16 -93°; N15-C16-C18-C19 -178°; O5 on C6 axial; C14 on C10 equatorial; N12 on C11 equatorial  2.08
3          F1-C2-O5-C6 -64°; C2-O5-C6-C7 -96°; C13-C14-N15-C16 -144°; N15-C16-C18-C19 180°                                                                2.43
4          F1-C2-O5-C6 57°; C2-O5-C6-C7 -94°; C13-C14-N15-C16 -94°; N15-C16-C18-C19 4°                                                                    3.33
5          F1-C2-O5-C6 179°; C2-O5-C6-C7 -107°; C13-C14-N15-C16 56°; N15-C16-C18-C19 179°; O5 on C6 axial; C14 on C10 equatorial; N12 on C11 equatorial   3.88

F[C@@H](CCl)Cc1ccncc1

conformer  shape                                                  energy above the lowest (kcal/mol)
1          F1-C2-C3-Cl4 -174°; F1-C2-C5-C6 -66°; C2-C5-C6-C7 79°  0.00
2          F1-C2-C3-Cl4 -171°; F1-C2-C5-C6 66°; C2-C5-C6-C7 95°   0.78
3          F1-C2-C3-Cl4 67°; F1-C2-C5-C6 64°; C2-C5-C6-C7 98°     1.52
4          F1-C2-C3-Cl4 -66°; F1-C2-C5-C6 173°; C2-C5-C6-C7 -69°  1.52
5          F1-C2-C3-Cl4 -65°; F1-C2-C5-C6 63°; C2-C5-C6-C7 95°    1.88

CN(C)[C@@H](O)[C@H](O)CC(C)(C)C

conformer  shape                                                                                                                                                     energy above the lowest (kcal/mol)
1          C1-N2-C4-O5 50°; N2-C4-O5-H20 78°; N2-C4-C6-O7 -57°; C4-C6-O7-H22 44°; C4-C6-C8-C9 -163°; hydrogen bond O5-H···O7 2.29 Å; hydrogen bond O7-H···N2 2.20 Å  0.00
2          C1-N2-C4-O5 -59°; N2-C4-O5-H20 -78°; N2-C4-C6-O7 179°; C4-C6-O7-H22 48°; C4-C6-C8-C9 -157°; hydrogen bond O7-H···O5 2.14 Å                                0.45
3          C1-N2-C4-O5 -60°; N2-C4-O5-H20 162°; N2-C4-C6-O7 -174°; C4-C6-O7-H22 -84°; C4-C6-C8-C9 -167°; hydrogen bond O5-H···O7 2.11 Å                              0.97
4          C1-N2-C4-O5 148°; N2-C4-O5-H20 -44°; N2-C4-C6-O7 -176°; C4-C6-O7-H22 46°; C4-C6-C8-C9 -179°; hydrogen bond O7-H···O5 2.12 Å                               1.66

COC(=O)NC(=O)N[SiH3]

conformer  shape                                                                                                   energy above the lowest (kcal/mol)
1          C1-O2-C3-O4 0°; O2-C3-N5-C6 180°; C3-N5-C6-O7 180°; N5-C6-N8-Si9 -180°; hydrogen bond N8-H···O4 1.94 Å  0.00
2          C1-O2-C3-O4 0°; O2-C3-N5-C6 1°; C3-N5-C6-O7 -180°; N5-C6-N8-Si9 180°                                    4.09